Computed reaction thermochemistry (gas phase, 298.15 K, machine-learned potential, ±0.6 kcal/mol)

reaction: type; heat of reaction (kcal/mol)
- NCCNC(=O)CCO + chlorine, ClCl ⇌ NCCNC(=O)C(Cl)CO + hydrogen chloride, Cl: chlorination of a saturated carbon; -27.7